Calculated conformers (gas phase, atoms numbered as in the SMILES, hydrogens last, machine-learned potential, ±0.1 kcal/mol)

C1CC[C@H]2O[C@H]3CCC[C@@H]3C[C@H]2C1

| conformer | shape | ΔE (kcal/mol) |
| --- | --- | --- |
| 1 | differs in other angles | 0.00 |
| 2 | differs in other angles | 7.04 |

CC(=O)O/C=N\COc1ccccc1

| conformer | shape | ΔE (kcal/mol) |
| --- | --- | --- |
| 1 | C1-C2-O4-C5 -179°; C2-O4-C5-N6 179°; C5-N6-C7-O8 -174°; N6-C7-O8-C9 -75°; C7-O8-C9-C10 6° | 0.00 |
| 2 | C1-C2-O4-C5 -178°; C2-O4-C5-N6 -179°; C5-N6-C7-O8 -176°; N6-C7-O8-C9 -75°; C7-O8-C9-C10 7° | 0.02 |
| 3 | C1-C2-O4-C5 -179°; C2-O4-C5-N6 -179°; C5-N6-C7-O8 -176°; N6-C7-O8-C9 -74°; C7-O8-C9-C10 -174° | 0.54 |
| 4 | C1-C2-O4-C5 180°; C2-O4-C5-N6 177°; C5-N6-C7-O8 -62°; N6-C7-O8-C9 -74°; C7-O8-C9-C10 13° | 0.84 |
| 5 | C1-C2-O4-C5 -176°; C2-O4-C5-N6 -178°; C5-N6-C7-O8 -67°; N6-C7-O8-C9 -75°; C7-O8-C9-C10 -168° | 0.88 |

COCC/N=C/Br

| conformer | shape | ΔE (kcal/mol) |
| --- | --- | --- |
| 1 | C1-O2-C3-C4 -173°; O2-C3-C4-N5 70°; C3-C4-N5-C6 -102° | 0.00 |
| 2 | C1-O2-C3-C4 -106°; O2-C3-C4-N5 66°; C3-C4-N5-C6 -108° | 1.02 |
| 3 | C1-O2-C3-C4 82°; O2-C3-C4-N5 67°; C3-C4-N5-C6 -104° | 1.70 |
| 4 | C1-O2-C3-C4 -81°; O2-C3-C4-N5 179°; C3-C4-N5-C6 121° | 2.15 |
| 5 | C1-O2-C3-C4 -180°; O2-C3-C4-N5 -180°; C3-C4-N5-C6 180° | 2.30 |

CC(C)[C@]1([C@H](C)C#N)S[C@@H]2CN(C(=O)OCCl)CC[C@H]2[C@H]1B(O)O

| conformer | shape | ΔE (kcal/mol) |
| --- | --- | --- |
| 1 | C1-C2-C4-C5 -57°; C2-C4-C5-C6 -49°; C11-N12-C13-O14 -7°; N12-C13-O15-C16 171°; C13-O15-C16-Cl17 -86°; hydrogen bond O23-H···N8 2.15 Å | 0.00 |
| 2 | C1-C2-C4-C5 180°; C2-C4-C5-C6 -52°; C11-N12-C13-O14 174°; N12-C13-O15-C16 -177°; C13-O15-C16-Cl17 156° | 4.05 |
| 3 | C1-C2-C4-C5 -55°; C2-C4-C5-C6 -147°; C11-N12-C13-O14 -12°; N12-C13-O15-C16 -172°; C13-O15-C16-Cl17 86° | 4.46 |
| 4 | C1-C2-C4-C5 -176°; C2-C4-C5-C6 51°; C11-N12-C13-O14 178°; N12-C13-O15-C16 173°; C13-O15-C16-Cl17 -86° | 6.83 |
| 5 | C1-C2-C4-C5 81°; C2-C4-C5-C6 -58°; C11-N12-C13-O14 179°; N12-C13-O15-C16 173°; C13-O15-C16-Cl17 -87° | 7.65 |

CC(C)[C@]1([C@H](C)C#N)S[C@@H]2CN(C(=O)OCCl)CC[C@H]2[C@@H]1B(O)O

| conformer | shape | ΔE (kcal/mol) |
| --- | --- | --- |
| 1 | C1-C2-C4-C5 54°; C2-C4-C5-C6 -175°; C11-N12-C13-O14 -10°; N12-C13-O15-C16 171°; C13-O15-C16-Cl17 -86°; hydrogen bond O24-H···N8 2.04 Å | 0.00 |
| 2 | C1-C2-C4-C5 -178°; C2-C4-C5-C6 -54°; C11-N12-C13-O14 169°; N12-C13-O15-C16 -178°; C13-O15-C16-Cl17 172° | 6.51 |
| 3 | C1-C2-C4-C5 72°; C2-C4-C5-C6 -158°; C11-N12-C13-O14 178°; N12-C13-O15-C16 174°; C13-O15-C16-Cl17 -87°; hydrogen bond O24-H···N8 2.12 Å | 7.74 |
| 4 | C1-C2-C4-C5 -53°; C2-C4-C5-C6 84°; C11-N12-C13-O14 -177°; N12-C13-O15-C16 -172°; C13-O15-C16-Cl17 86° | 11.46 |
| 5 | C1-C2-C4-C5 -53°; C2-C4-C5-C6 83°; C11-N12-C13-O14 1°; N12-C13-O15-C16 -171°; C13-O15-C16-Cl17 87° | 16.45 |

COC(=O)c1ccc(C#N)[nH]1

| conformer | shape | ΔE (kcal/mol) |
| --- | --- | --- |
| 1 | C1-O2-C3-O4 0°; O2-C3-C5-C6 1° | 0.00 |
| 2 | C1-O2-C3-O4 0°; O2-C3-C5-C6 -180° | 1.01 |